**Isomers of C6H10O2, computed (gas phase, 298.15 K, ±0.016 eV)**

| isomer | enthalpy above the lowest of these (eV) |
| --- | --- |
| C[C@@H](CC=O)[C@H]1CO1 | 0.000 |
| OC[C@@H]1O[C@H]1C1CC1 | 0.689 |